# Bond dissociation enthalpies, computed (gas phase, 298.15 K, machine-learned potential, ±0.4 kcal/mol)

## CN(C=O)CCF

bond: radicals formed, bond dissociation enthalpy (kcal/mol)
C-F: [CH2]CN(C)C=O + fluorine atom ([F]), 113.6
C-H: CN(C=O)C[CH]F + hydrogen atom ([H]), 100.7
C-H: CN([C]=O)CCF + hydrogen atom ([H]), 94.9
C-N: C[N]CCF + formyl radical ([CH]=O), 94.4
C-N: C[N]C=O + [CH2]CF, 94.4
C-H: [CH2]N(C=O)CCF + hydrogen atom ([H]), 94.1
C-N: methyl radical ([CH3]) + O=C[N]CCF, 93.9
C-H: CN([CH]CF)C=O + hydrogen atom ([H]), 93.3
C-C: [CH2]N(C)C=O + [CH2]F, 85.2

## CN(C=O)CCN

N-H: CN(C=O)CC[NH] + hydrogen atom ([H]), 99.2
C-H: CN([CH]CN)C=O + hydrogen atom ([H]), 94.3
C-N: C[N]C=O + [CH2]CN, 94.3
C-H: CN([C]=O)CCN + hydrogen atom ([H]), 94.2
C-N: C[N]CCN + formyl radical ([CH]=O), 93.0
C-H: [CH2]N(C=O)CCN + hydrogen atom ([H]), 92.7
C-N: methyl radical ([CH3]) + NCC[N]C=O, 91.8
C-H: CN(C=O)C[CH]N + hydrogen atom ([H]), 90.0
C-N: [CH2]CN(C)C=O + amino radical ([NH2]), 86.7
C-C: [CH2]N(C)C=O + [CH2]N, 76.0

## CN(C=O)CCO

O-H: CN(C=O)CC[O] + hydrogen atom ([H]), 105.6
C-O: [CH2]CN(C)C=O + hydroxyl radical ([OH]), 96.0
C-H: CN([C]=O)CCO + hydrogen atom ([H]), 95.3
C-H: CN([CH]CO)C=O + hydrogen atom ([H]), 95.2
C-N: C[N]C=O + [CH2]CO, 95.0
C-H: [CH2]N(C=O)CCO + hydrogen atom ([H]), 93.7
C-N: C[N]CCO + formyl radical ([CH]=O), 93.1
C-N: methyl radical ([CH3]) + O=C[N]CCO, 92.4
C-H: CN(C=O)C[CH]O + hydrogen atom ([H]), 92.1
C-C: [CH2]N(C)C=O + [CH2]O, 81.0

## CN(C=O)CN

N-H: CN(C=O)C[NH] + hydrogen atom ([H]), 101.3
C-H: CN([C]=O)CN + hydrogen atom ([H]), 94.2
C-N: C[N]CN + formyl radical ([CH]=O), 93.4
C-H: [CH2]N(C=O)CN + hydrogen atom ([H]), 92.9
C-H: CN([CH]N)C=O + hydrogen atom ([H]), 92.6
C-N: methyl radical ([CH3]) + NC[N]C=O, 92.2
C-N: C[N]C=O + [CH2]N, 89.0
C-N: [CH2]N(C)C=O + amino radical ([NH2]), 81.5

## CN(C=O)CS

C-H: CN([C]=O)CS + hydrogen atom ([H]), 95.0
C-H: [CH2]N(C=O)CS + hydrogen atom ([H]), 94.8
C-N: C[N]CS + formyl radical ([CH]=O), 94.4
C-H: CN([CH]S)C=O + hydrogen atom ([H]), 93.1
C-N: methyl radical ([CH3]) + O=C[N]CS, 92.8
S-H: CN(C=O)C[S] + hydrogen atom ([H]), 88.3
C-N: C[N]C=O + [CH2]S, 88.1
C-S: [CH2]N(C)C=O + sulfanyl radical ([SH]), 68.6

## CN(C=O)CS(C)(=O)=O

C-H: [CH2]S(=O)(=O)CN(C)C=O + hydrogen atom ([H]), 104.2
C-H: CN([CH]S(C)(=O)=O)C=O + hydrogen atom ([H]), 96.9
C-N: C[N]C=O + [CH2]S(C)(=O)=O, 96.7
C-H: [CH2]N(C=O)CS(C)(=O)=O + hydrogen atom ([H]), 95.9
C-H: CN([C]=O)CS(C)(=O)=O + hydrogen atom ([H]), 95.8
C-N: methyl radical ([CH3]) + CS(=O)(=O)C[N]C=O, 95.6
C-N: C[N]CS(C)(=O)=O + formyl radical ([CH]=O), 94.7
C-S: CN(C=O)C[S](=O)=O + methyl radical ([CH3]), 72.0
C-S: [CH2]N(C)C=O + C[S](=O)=O, 65.3

## CN(C=O)CS(C)=O

C-H: [CH2]S(=O)CN(C)C=O + hydrogen atom ([H]), 101.6
C-H: CN([C]=O)CS(C)=O + hydrogen atom ([H]), 95.4
C-H: CN([CH]S(C)=O)C=O + hydrogen atom ([H]), 95.1
C-H: [CH2]N(C=O)CS(C)=O + hydrogen atom ([H]), 95.1
C-N: C[N]C=O + [CH2]S(C)=O, 94.2
C-N: methyl radical ([CH3]) + CS(=O)C[N]C=O, 93.2
C-N: C[N]CS(C)=O + formyl radical ([CH]=O), 92.9
C-S: CN(C=O)C[S]=O + methyl radical ([CH3]), 56.8
C-S: [CH2]N(C)C=O + C[S]=O, 47.9

## CN(C=O)C[SiH3]

C-H: CN([C]=O)C[SiH3] + hydrogen atom ([H]), 94.5
C-H: [CH2]N(C=O)C[SiH3] + hydrogen atom ([H]), 93.1
Si-H: CN(C=O)C[SiH2] + hydrogen atom ([H]), 92.3
C-N: C[N]C[SiH3] + formyl radical ([CH]=O), 90.7
C-N: C[N]C=O + [CH2][SiH3], 87.8
C-H: CN([CH][SiH3])C=O + hydrogen atom ([H]), 87.4
C-N: methyl radical ([CH3]) + O=C[N]C[SiH3], 87.2
C-Si: [CH2]N(C)C=O + [SiH3], 76.1